## Computed vibrations (isolated molecules, harmonic)

### CC(=O)N[C@H]1C[C@H](C(F)(F)F)C[C@@](CN)(C(=O)S)[C@H]1C, C12H19F3N2O2S

Vibrational wavenumbers, cm⁻¹: 22, 30, 51, 56, 59, 83, 93, 110, 120, 158, 176, 185, 199, 209, 220, 229, 240, 243, 279, 303, 324, 360, 378, 384, 407, 442, 447, 476, 496, 517, 545, 560, 572, 586, 613, 629, 661, 686, 716, 737, 788, 847, 866, 874, 899, 902, 931, 948, 971, 998, 1014, 1022, 1056, 1062, 1067, 1092, 1110, 1124, 1134, 1143, 1156, 1167, 1199, 1209, 1241, 1274, 1282, 1293, 1310, 1329, 1344, 1355, 1364, 1372, 1382, 1394, 1405, 1418, 1424, 1425, 1434, 1481, 1491, 1496, 1497, 1511, 1512, 1514, 1549, 1670, 1728, 1735, 2711, 3018, 3041, 3042, 3044, 3047, 3053, 3056, 3071, 3081, 3102, 3111, 3118, 3130, 3138, 3151, 3522, 3605, 3613
Zero-point energy: 825.8 kJ/mol
Entropy at 298.15 K (vibrations below 60 cm^-1 counted as 60): 632.3 J/(mol K)
Rotational constants (GHz): 0.307, 0.279, 0.201

### CC(=O)N[C@H]1C[C@H](C(F)F)CC[C@H]1NN, C9H17F2N3O

Vibrational wavenumbers, cm⁻¹: 54, 59, 65, 69, 90, 97, 140, 158, 187, 249, 261, 274, 286, 298, 331, 374, 390, 432, 468, 512, 567, 582, 603, 638, 669, 703, 761, 791, 823, 852, 900, 916, 950, 970, 988, 1013, 1034, 1041, 1056, 1061, 1079, 1097, 1116, 1154, 1163, 1169, 1184, 1202, 1246, 1276, 1281, 1308, 1319, 1344, 1357, 1367, 1374, 1384, 1392, 1401, 1410, 1422, 1430, 1438, 1482, 1485, 1492, 1494, 1500, 1519, 1557, 1666, 1728, 2969, 3031, 3042, 3054, 3055, 3059, 3079, 3095, 3097, 3106, 3118, 3140, 3143, 3440, 3465, 3570, 3575
Zero-point energy: 721.3 kJ/mol
Entropy at 298.15 K (vibrations below 60 cm^-1 counted as 60): 524.1 J/(mol K)
Rotational constants (GHz): 0.791, 0.433, 0.312

### CC(=O)N[C@H]1C[C@@H](C(F)F)CC[C@H]1NN, C9H17F2N3O

Vibrational wavenumbers, cm⁻¹: 42, 56, 60, 71, 88, 99, 139, 161, 187, 211, 252, 274, 297, 307, 362, 374, 402, 422, 468, 487, 539, 568, 584, 601, 633, 689, 699, 806, 844, 880, 896, 946, 962, 973, 991, 1014, 1040, 1060, 1063, 1084, 1100, 1111, 1136, 1148, 1157, 1172, 1191, 1213, 1249, 1270, 1274, 1298, 1316, 1330, 1344, 1367, 1373, 1387, 1392, 1393, 1400, 1409, 1427, 1447, 1481, 1485, 1490, 1494, 1503, 1519, 1555, 1668, 1732, 2969, 3030, 3032, 3038, 3042, 3050, 3055, 3076, 3078, 3102, 3118, 3142, 3143, 3441, 3467, 3572, 3581
Zero-point energy: 720.1 kJ/mol
Entropy at 298.15 K (vibrations below 60 cm^-1 counted as 60): 527.1 J/(mol K)
Rotational constants (GHz): 0.758, 0.382, 0.286